## Isomers, calculated (gas phase, 298.15 K)

### C10H12O2 (±0.2 kcal/mol)

isomer,relative enthalpy (kcal/mol)
C=CC/C=C/C=C/C=C/C(=O)O,0.0
C=CC/C=C/C=C/C=C\C(=O)O,1.3
C=CC/C=C/C=C\C=C\C(=O)O,1.4
C=CC/C=C/C=C\C=C/C(=O)O,3.6

### C12H19F3N2SSi (±0.3 kcal/mol)

isomer,relative enthalpy (kcal/mol)
C=C(F)N1C[C@H](C)[C@H]([Si](C)(C)C)S[C@]1(C#N)C(F)F,0.0
C=C(F)N1C[C@H](C)[C@@H]([Si](C)(C)C)S[C@@]1(C#N)C(F)F,0.2
C=C(F)N1C[C@H](C)[C@@H]([Si](C)(C)C)S[C@]1(C#N)C(F)F,0.5
C=C(F)N1C[C@H](C)[C@H]([Si](C)(C)C)S[C@@]1(C#N)C(F)F,2.7

### C17H23N5O (±1 kcal/mol)

isomer,relative enthalpy (kcal/mol)
NCN[C@]1(CO)CCc2nnnc(CCc3ccccc3)c2C1,0.0
Cc1ccc(OCc2cn[nH]n2)cc1/C(CN)=N\C1CCCC1,1.0
NN[C@H](c1ccccc1)[C@H]1Cc2ccnnc2[C@@H](N)[C@H](CO)C1,9.2

### C12H10N2O (±0.7 kcal/mol)

isomer,relative enthalpy (kcal/mol)
NC(=O)c1ncccc1-c1ccccc1,0.0
CC(=O)c1cnc(-c2ccccc2)nc1,12.1
CC(=O)c1cnc(-c2ccccc2)cn1,16.5
CC(=O)c1ncc(-c2ccccc2)cn1,17.5
O=Cc1cnc(Cc2ccccc2)nc1,21.3
O=Cc1cnc(Cc2ccccc2)cn1,25.2

### C4H5NO5S (±0.5 kcal/mol)

isomer,relative enthalpy (kcal/mol)
O=C(CS)OC(=O)C[N+](=O)[O-],0.0
CS(=O)(=O)C(=C=O)C[N+](=O)[O-],29.4

### C7H9ClO (±0.19 kcal/mol)

isomer,relative enthalpy (kcal/mol)
C=C(/C=C/C(C)=O)CCl,0.0
C=C(/C=C\C(C)=O)CCl,4.2